Geometry and vibrations of O=[N+]([O-])c1ncc(F)nc1OCS, C5H4FN3O3S, calculated (isolated molecules, Å, at the energy minimum)

Frequencies (harmonic, cm-1): 39, 54, 71, 90, 157, 206, 241, 266, 309, 350, 355, 451, 468, 519, 569, 585, 677, 692, 713, 745, 761, 806, 808, 860, 895, 988, 1039, 1085, 1162, 1209, 1278, 1302, 1339, 1360, 1400, 1446, 1478, 1505, 1599, 1610, 1645, 2716, 3114, 3188, 3230
Zero-point energy: 64.9 kcal/mol
Entropy at 298.15 K (vibrations below 60 cm^-1 counted as 60): 451.5 J/(mol K)
Rotational constants (GHz): 0.797, 0.627, 0.390

17
O=[N+]([O-])c1ncc(F)nc1OCS C5H4FN3O3S
H 3.1340 -1.7465 -0.0934
C -0.2143 -0.0354 0.1717
N 0.3117 0.4253 2.5652
H -2.2781 -0.1749 -1.3588
N 1.8407 -0.7163 1.1732
F 1.6094 -1.6933 -2.2264
O -1.3642 0.6065 0.3273
C 2.1785 -1.2556 0.0002
C 0.6733 -0.1358 1.2560
S -1.6039 2.0481 -1.9646
H -0.7291 1.2740 -2.6145
O 1.0970 1.2054 3.0703
O -0.7509 0.0512 3.0365
C 1.2909 -1.1622 -1.0565
C -2.1800 0.7730 -0.8405
H -3.1371 1.0989 -0.4506
N 0.1220 -0.5623 -0.9952